Conformers of CO[C@@H]1CCCNC[C@@H](/N=C/[C@]23C[C@@H]2CCCSC[C@@H]3N(C)C)C1, computed (isolated molecules, atoms numbered as in the SMILES, hydrogens last, ±0.004 eV):

conformer	shape	ΔE (eV)
1	C1-O2-C3-C4 -69°; C8-C9-N10-C11 -117°; N10-C11-C12-C13 14°; C19-C20-N21-C22 67°	0.000
2	C1-O2-C3-C4 -170°; C8-C9-N10-C11 9°; N10-C11-C12-C13 8°; C19-C20-N21-C22 51°	0.112
3	C1-O2-C3-C4 -164°; C8-C9-N10-C11 62°; N10-C11-C12-C13 -6°; C19-C20-N21-C22 170°	0.138
4	C1-O2-C3-C4 -152°; C8-C9-N10-C11 -114°; N10-C11-C12-C13 -157°; C19-C20-N21-C22 -32°	0.175
5	C1-O2-C3-C4 64°; C8-C9-N10-C11 69°; N10-C11-C12-C13 5°; C19-C20-N21-C22 50°	0.214